**Calculated conformers of COCC[C@@H](C=O)CC=O (gas phase, atoms numbered as in the SMILES, hydrogens last, machine-learned potential, ±0.004 eV)**

| conformer | shape | ΔE (eV) |
| --- | --- | --- |
| 1 | C1-O2-C3-C4 -175°; O2-C3-C4-C5 48°; C3-C4-C5-C6 -76°; C4-C5-C6-O7 150°; C4-C5-C8-C9 -74° | 0.000 |
| 2 | C1-O2-C3-C4 -179°; O2-C3-C4-C5 -56°; C3-C4-C5-C6 173°; C4-C5-C6-O7 109°; C4-C5-C8-C9 173° | 0.004 |
| 3 | C1-O2-C3-C4 179°; O2-C3-C4-C5 -60°; C3-C4-C5-C6 71°; C4-C5-C6-O7 76°; C4-C5-C8-C9 175° | 0.008 |
| 4 | C1-O2-C3-C4 179°; O2-C3-C4-C5 -61°; C3-C4-C5-C6 88°; C4-C5-C6-O7 132°; C4-C5-C8-C9 72° | 0.011 |
| 5 | C1-O2-C3-C4 -178°; O2-C3-C4-C5 -77°; C3-C4-C5-C6 -75°; C4-C5-C6-O7 1°; C4-C5-C8-C9 64° | 0.031 |